Bonds broken and formed, calculated (gas phase, 298.15 K, bond dissociation enthalpies in kJ/mol, from a machine-learned potential, ±2 kJ/mol):

C#Cc1cccc(OC(C)=O)c1 + hydrogen chloride (Cl) -> C#Cc1ccc(Cl)c(OC(C)=O)c1 + hydrogen ([H][H]): ΔH 68 kJ/mol
  broken: C-H in C#Cc1cccc(OC(C)=O)c1 477, Cl-H in hydrogen chloride (Cl) 431
  formed: C-Cl in C#Cc1ccc(Cl)c(OC(C)=O)c1 405, H-H in hydrogen ([H][H]) 435